# Conformers of C[C@@H]1C[C@H](N(N)C(=O)O)[C@@H]2C[C@H](CC[C@H]3CCCCS3)CO[C@H]21 (calculated, isolated molecules, atoms numbered as in the SMILES, hydrogens last, from a machine-learned potential, ±0.004 eV)

conformer: shape | relative energy (eV)
1: C3-C4-N5-N6 145°; C4-N5-N6-H31 -67°; C4-N5-C7-O8 11°; N5-C7-O9-H33 4°; C11-C12-C13-C14 -70°; C4 on C10 equatorial; C13 on C12 equatorial; C2 on C23 equatorial; C14 on C15 axial | 0.000
2: C3-C4-N5-N6 -51°; C4-N5-N6-H31 128°; C4-N5-C7-O8 -7°; N5-C7-O9-H33 179°; C11-C12-C13-C14 -62°; C4 on C10 equatorial; C13 on C12 equatorial; C2 on C23 equatorial; C14 on C15 axial | 0.006
3: C3-C4-N5-N6 127°; C4-N5-N6-H31 119°; C4-N5-C7-O8 1°; N5-C7-O9-H33 -179°; C11-C12-C13-C14 -69°; C4 on C10 equatorial; C13 on C12 equatorial; C2 on C23 equatorial; C14 on C15 axial | 0.033
4: C3-C4-N5-N6 -51°; C4-N5-N6-H31 128°; C4-N5-C7-O8 -8°; N5-C7-O9-H33 178°; C11-C12-C13-C14 -39°; C4 on C10 equatorial; C13 on C12 equatorial; C2 on C23 equatorial; C14 on C15 axial | 0.053
5: C3-C4-N5-N6 -51°; C4-N5-N6-H31 -122°; C4-N5-C7-O8 165°; N5-C7-O9-H33 -179°; C11-C12-C13-C14 57° | 0.099